**Computed bond dissociation enthalpies (gas phase, 298.15 K, ±2 kJ/mol)**

Sc1cccc2cc[nH]c12

bond: radicals formed | bond dissociation enthalpy (kJ/mol)
C-H: Sc1cccc2[c]c[nH]c12 + hydrogen atom ([H]) | 501
C-H: Sc1cccc2c[c][nH]c12 + hydrogen atom ([H]) | 499
C-H: Sc1[c]ccc2cc[nH]c12 + hydrogen atom ([H]) | 476
C-H: Sc1cc[c]c2cc[nH]c12 + hydrogen atom ([H]) | 474
C-H: Sc1c[c]cc2cc[nH]c12 + hydrogen atom ([H]) | 473
N-H: Sc1cccc2c1[N]C=C2 + hydrogen atom ([H]) | 379
C-S: sulfanyl radical ([SH]) + [c]1cccc2cc[nH]c12 | 377
S-H: [S]c1cccc2cc[nH]c12 + hydrogen atom ([H]) | 319

CC(=O)OCC(CCO)OC(C)=O

O-H: CC(=O)OCC(CC[O])OC(C)=O + hydrogen atom ([H]) | 446
C-O: CC(=O)OCC([O])CCO + acetyl radical (C[C]=O) | 427
C-H: [CH2]C(=O)OCC(CCO)OC(C)=O + hydrogen atom ([H]) | 422
C-H: [CH2]C(=O)OC(CCO)COC(C)=O + hydrogen atom ([H]) | 421
C-H: CC(=O)OCC([CH]CO)OC(C)=O + hydrogen atom ([H]) | 420
C-O: acetyl radical (C[C]=O) + CC(=O)OC(C[O])CCO | 418
C-H: CC(=O)OC[C](CCO)OC(C)=O + hydrogen atom ([H]) | 414
C-H: CC(=O)O[CH]C(CCO)OC(C)=O + hydrogen atom ([H]) | 411
C-H: CC(=O)OCC(C[CH]O)OC(C)=O + hydrogen atom ([H]) | 404
C-O: [CH2]CC(COC(C)=O)OC(C)=O + hydroxyl radical ([OH]) | 401
C-C: CC(=O)OCC(CCO)O[C]=O + methyl radical ([CH3]) | 400
C-C: methyl radical ([CH3]) + CC(=O)OC(CCO)CO[C]=O | 396
C-C: CC(=O)O[CH]COC(C)=O + [CH2]CO | 386
C-O: CC(=O)OC[CH]CCO + CC([O])=O | 379
C-C: [CH2]OC(C)=O + CC(=O)O[CH]CCO | 379
C-O: CC([O])=O + [CH2]C(CCO)OC(C)=O | 372
C-C: [CH2]C(COC(C)=O)OC(C)=O + [CH2]O | 372